Acidities, computed (isolated molecules, 298.15 K, ±2 kJ/mol):

OB(O)c1ccsc1:

ion formed: atom | deprotonation enthalpy (kJ/mol)
[O-]B(O)c1ccsc1: O | 1463.4

OB(O)c1cn[nH]c1:

OB(O)c1cn[n-]c1: N | 1472.2
[O-]B(O)c1cn[nH]c1: O | 1474.0

OB(O)c1cn[nH]n1:

OB(O)c1cn[n-]n1: N | 1441.8
[O-]B(O)c1cn[nH]n1: O | 1457.1

OB(O)c1cnc2[nH]ccc2c1:

OB(O)c1cnc2[n-]ccc2c1: N | 1457.8
[O-]B(O)c1cnc2[nH]ccc2c1: O | 1463.3

OB(O)c1cnc2c(n1)CCOC2:

[O-]B(O)c1cnc2c(n1)CCOC2: O | 1473.7

OB(O)c1cnnc(CSC2CCCNC2)c1:

[O-]B(O)c1cnnc(CSC2CCCNC2)c1: O | 1419.4
OB(O)c1cnnc(CSC2CCC[N-]C2)c1: N | 1609.5

OB(O)c1cnncn1:

[O-]B(O)c1cnncn1: O | 1412.4

OB(O)c1cnnnc1C(F)(F)NCN1CCCC1:

[O-]B(O)c1cnnnc1C(F)(F)NCN1CCCC1: O | 1384.8